Acidities of CCC(=O)N(C)Cc1ccc(C#N)cc1, calculated (isolated molecules, 298.15 K, from a machine-learned potential, ±0.6 kcal/mol)

| ion formed | atom | deprotonation enthalpy (kcal/mol) |
| --- | --- | --- |
| C[CH-]C(=O)N(C)Cc1ccc(C#N)cc1 | C | 364.7 |